Tautomers, computed (isolated molecules, 298.15 K, ±2 kJ/mol)

tautomer A,tautomer B,ΔH (A to B) (kJ/mol),ΔG (A to B) (kJ/mol)
CC(=O)Nc1ccc(CN)o1,CC(=O)N=C1CC=C(CN)O1,38,41
CC(=O)Nc1ccc(CN)o1,CC(O)=Nc1ccc(CN)o1,30,33
CC(=O)Nc1ccc(CN)o1,C=C(O)Nc1ccc(CN)o1,100,102
CC(=O)Nc1ccc(CN)o1,C=C(O)N=C1CC=C(CN)O1,113,117
CC(=O)ONCCC#N,C=C(O)ONCCC#N,106,105
CC(C)(CC=NO)C1CCC1CCc1c[nH]nn1,CC(C)(CC=NO)C1CCC1CCc1cn[nH]n1,-3,-9
CC(C)(CC=NO)C1CCC1CCc1c[nH]nn1,CC(C)(CCN=O)C1CCC1CCc1cn[nH]n1,67,56
CC(C)(CC=NO)C1CCC1CCc1c[nH]nn1,CC(C)(CC=NO)C1CCC1CCc1cnn[nH]1,7,9
CC(C)(CC=NO)C1CCC1CCc1c[nH]nn1,CC(C)(CCN=O)C1CCC1CCc1cnn[nH]1,76,70
COC(=O)C(O)C(=O)OCCN,COC(=O)C(O)=C(O)OCCN,55,54
COC(=O)C(O)C(=O)OCCN,COC(O)=C(O)C(=O)OCCN,56,55
COC(=O)C(O)C(=O)OCCN,COC(O)C(=O)C(=O)OCCN,76,73
COC(=O)C(O)C(=O)OCCN,COC(=O)C(=O)C(O)OCCN,76,73
O=CCc1c[nH]c(F)n1,O=CCc1cnc(F)[nH]1,1,1
O=CCc1c[nH]c(F)n1,OC=Cc1cnc(F)[nH]1,15,16
O=CCc1c[nH]c(F)n1,OC=Cc1c[nH]c(F)n1,-3,1
CSCOc1cccc(C(N)=O)c1,CSCOc1cccc(C(=N)O)c1,48,49